**Tautomers, computed (gas phase, 298.15 K, ±1.2 to 3 kJ/mol)**

| tautomer A | tautomer B | ΔH (A to B) (kJ/mol) | ΔG (A to B) (kJ/mol) |
| --- | --- | --- | --- |
| C=C(O)Nc1ccc(C=O)cn1 | CC(=O)Nc1ccc(C=O)cn1 | -86.2 | -90.5 |
| C=C(O)N=c1ccc(C=O)c[nH]1 | CC(=O)Nc1ccc(C=O)cn1 | -134.1 | -138.2 |
| CC(=O)N=C1C=CC(=CO)C=N1 | CC(=O)Nc1ccc(C=O)cn1 | -143.2 | -143.5 |
| C=C(O)N=C1C=CC(C=O)C=N1 | CC(=O)Nc1ccc(C=O)cn1 | -223.4 | -226.3 |
| N=C(O)c1cncn1C(=O)CCl | NC(=O)c1cncn1C(=O)CCl | -63.9 | -64.8 |
| NC(=O)c1cncn1C(O)=CCl | NC(=O)c1cncn1C(=O)CCl | -44.6 | -45.1 |
| N=C(O)c1cncn1C(O)=CCl | NC(=O)c1cncn1C(=O)CCl | -101.9 | -104.7 |
| C=C(O)CN(C)C | CC(=O)CN(C)C | -34.5 | -39.4 |
| CC(O)=CN(C)C | CC(=O)CN(C)C | -22.1 | -24.1 |
| CC(C)C1CCCC(C(=N)O)C1 | CC(C)C1CCCC(C(N)=O)C1 | -48.0 | -51.2 |
| CC(C)C1CCCC(=C(N)O)C1 | CC(C)C1CCCC(C(N)=O)C1 | -100.6 | -102.2 |
| C#CNC(=N)S | C#CNC(N)=S | -52.8 | -50.6 |
| C#CN=C(N)S | C#CNC(N)=S | -21.7 | -22.4 |
| CSCS(=O)(=O)c1nc2c([nH]1)NC2 | CSCS(=O)(=O)c1nc2c([nH]1)CN2 | -13.7 | -12.6 |
| C#CCCC(O)(NC(=C)O)OC | C#CCCC(O)(NC(C)=O)OC | -107.5 | -112.9 |
| C#CCCC(O)(N=C(C)O)OC | C#CCCC(O)(NC(C)=O)OC | -44.9 | -47.8 |
| COC(O)=CSCCCO | COC(=O)CSCCCO | -93.7 | -91.7 |
| C=C(O)NCCCCOC | COCCCCNC(C)=O | -108.4 | -111.5 |
| COCCCCN=C(C)O | COCCCCNC(C)=O | -63.7 | -63.2 |
| C=C(O)CC(CC=O)CCc1ccccc1 | CC(=O)CC(CC=O)CCc1ccccc1 | -54.4 | -52.7 |
| CC(O)=CC(CC=O)CCc1ccccc1 | CC(=O)CC(CC=O)CCc1ccccc1 | -34.7 | -36.2 |
| CC(O)=CC(C=CO)CCc1ccccc1 | CC(=O)CC(CC=O)CCc1ccccc1 | -88.4 | -86.5 |
| CC(=O)CC(C=CO)CCc1ccccc1 | CC(=O)CC(CC=O)CCc1ccccc1 | -32.9 | -32.9 |
| C=C(O)Oc1ccc(CC#N)s1 | CC(=O)Oc1ccc(CC#N)s1 | -110.5 | -112.3 |
| CSc1nc(=N)cc[nH]1 | CSc1nccc(N)n1 | -70.4 | -68.3 |
| CSc1nccc(=N)[nH]1 | CSc1nccc(N)n1 | -53.0 | -52.6 |